## Conformers, calculated (isolated molecules, atoms numbered as in the SMILES, hydrogens last, machine-learned potential, ±0.4 kJ/mol)

### O=S(=O)(N[C@H]1CC[C@@H]2NCC[C@H]21)c1ncno1

conformer	shape	energy above the lowest (kJ/mol)
1	O1-S2-N4-C5 -38°; S2-N4-C5-C6 136°; O1-S2-C13-N14 -154°	0.0
2	O1-S2-N4-C5 179°; S2-N4-C5-C6 87°; O1-S2-C13-N14 -95°	1.0
3	O1-S2-N4-C5 -42°; S2-N4-C5-C6 91°; O1-S2-C13-N14 130°	1.1
4	O1-S2-N4-C5 -179°; S2-N4-C5-C6 95°; O1-S2-C13-N14 -98°	1.2
5	O1-S2-N4-C5 42°; S2-N4-C5-C6 141°; O1-S2-C13-N14 -126°	2.4

### NC[C@H]1C(=O)N[C@H]1c1ccc(C(F)(F)F)cc1

conformer	shape	energy above the lowest (kJ/mol)
1	H18-N1-C2-C3 -166°; N1-C2-C3-C4 -176°; N6-C7-C8-C9 22°; C10-C11-C12-F13 -31°	0.0
2	H18-N1-C2-C3 -59°; N1-C2-C3-C4 75°; N6-C7-C8-C9 -169°; C10-C11-C12-F13 -89°	0.5
3	H18-N1-C2-C3 -53°; N1-C2-C3-C4 70°; N6-C7-C8-C9 18°; C10-C11-C12-F13 -90°	1.7

### NC[C@H]1C(=O)N[C@@H]1c1ccc(C(F)(F)F)cc1

conformer	shape	energy above the lowest (kJ/mol)
1	H18-N1-C2-C3 73°; N1-C2-C3-C4 -45°; N6-C7-C8-C9 -30°; C10-C11-C12-F13 -76°	0.0
2	H18-N1-C2-C3 -68°; N1-C2-C3-C4 -166°; N6-C7-C8-C9 -9°; C10-C11-C12-F13 -91°	4.5
3	H18-N1-C2-C3 -60°; N1-C2-C3-C4 73°; N6-C7-C8-C9 155°; C10-C11-C12-F13 34°	5.9
4	H18-N1-C2-C3 65°; N1-C2-C3-C4 69°; N6-C7-C8-C9 -26°; C10-C11-C12-F13 -150°	5.9

### Cc1ccc(CBC#N)cc1

conformer	shape	energy above the lowest (kJ/mol)
1	C4-C5-C6-B7 -87°; C5-C6-B7-C8 -90°	0.0
2	C4-C5-C6-B7 -89°; C5-C6-B7-C8 1°	10.5
3	C4-C5-C6-B7 -89°; C5-C6-B7-C8 180°	10.8

### CC(=O)OBCC1CC1

conformer	shape	energy above the lowest (kJ/mol)
1	C1-C2-O4-B5 -152°; C2-O4-B5-C6 -175°; O4-B5-C6-C7 -116°; B5-C6-C7-C8 152°	0.0
2	C1-C2-O4-B5 154°; C2-O4-B5-C6 174°; O4-B5-C6-C7 -139°; B5-C6-C7-C8 -150°	0.8
3	C1-C2-O4-B5 -153°; C2-O4-B5-C6 9°; O4-B5-C6-C7 155°; B5-C6-C7-C8 -90°	2.2
4	C1-C2-O4-B5 -144°; C2-O4-B5-C6 11°; O4-B5-C6-C7 -121°; B5-C6-C7-C8 84°	2.9

### CC(C)(C)C[C@H](O)C(O)O

conformer	shape	energy above the lowest (kJ/mol)
1	C1-C2-C5-C6 -61°; C2-C5-C6-O7 -74°; C5-C6-O7-H23 -59°; C5-C6-C8-O9 -180°; C6-C8-O9-H25 -40°; hydrogen bond O9-H···O7 2.20 Å	0.0
2	C1-C2-C5-C6 -176°; C2-C5-C6-O7 -143°; C5-C6-O7-H23 178°; C5-C6-C8-O9 65°; C6-C8-O9-H25 39°; hydrogen bond O9-H···O7 2.21 Å	2.2
3	C1-C2-C5-C6 175°; C2-C5-C6-O7 -81°; C5-C6-O7-H23 -169°; C5-C6-C8-O9 173°; C6-C8-O9-H25 -173°; hydrogen bond O7-H···O9 2.16 Å	6.0
4	C1-C2-C5-C6 43°; C2-C5-C6-O7 -173°; C5-C6-O7-H23 179°; C5-C6-C8-O9 179°; C6-C8-O9-H25 -169°; hydrogen bond O10-H···O7 2.28 Å	6.3
5	C1-C2-C5-C6 65°; C2-C5-C6-O7 -71°; C5-C6-O7-H23 -161°; C5-C6-C8-O9 171°; C6-C8-O9-H25 71°; hydrogen bond O7-H···O9 2.17 Å	7.6